# Computed enthalpies of homolysis (isolated molecules, 298.15 K, from a machine-learned potential, ±0.5 kcal/mol)

## Cc1cccc2ccc(S)cc12

bond: radicals formed | enthalpy of homolysis (kcal/mol)
S-H: Cc1cccc2ccc([S])cc12 + hydrogen atom, [H] | 79.3
C-S: Cc1cccc2cc[c]cc12 + sulfanyl radical, [SH] | 87.9
C-H: [CH2]c1cccc2ccc(S)cc12 + hydrogen atom, [H] | 88.8
C-C: methyl radical, [CH3] + Sc1ccc2ccc[c]c2c1 | 103.7
C-H: Cc1cccc2ccc(S)[c]c12 + hydrogen atom, [H] | 112.4
C-H: Cc1[c]ccc2ccc(S)cc12 + hydrogen atom, [H] | 112.6
C-H: Cc1c[c]cc2ccc(S)cc12 + hydrogen atom, [H] | 112.8
C-H: Cc1cccc2[c]cc(S)cc12 + hydrogen atom, [H] | 112.9
C-H: Cc1cccc2c[c]c(S)cc12 + hydrogen atom, [H] | 113.0
C-H: Cc1cc[c]c2ccc(S)cc12 + hydrogen atom, [H] | 113.3

## COC(=O)CN=C=O

C-H: COC(=O)[CH]N=C=O + hydrogen atom, [H] | 85.8
C-C: CO[C]=O + [CH2]N=C=O | 86.6
C-N: [CH2]C(=O)OC + [N]=C=O | 86.8
C-O: methyl radical, [CH3] + [O]C(=O)CN=C=O | 90.6
C-H: [CH2]OC(=O)CN=C=O + hydrogen atom, [H] | 100.1
C-O: methoxy radical, C[O] + O=[C]CN=C=O | 100.9

## CNC(=O)C(CCl)[N+](=O)[O-]

C-N: CNC(=O)[CH]CCl + O=[N+][O-] | 53.2
C-C: CNC(=O)[CH][N+](=O)[O-] + [CH2]Cl | 83.3
C-Cl: [CH2]C(C(=O)NC)[N+](=O)[O-] + chlorine atom, [Cl] | 83.8
C-C: CN[C]=O + O=[N+]([O-])[CH]CCl | 84.3
C-H: CNC(=O)[C](CCl)[N+](=O)[O-] + hydrogen atom, [H] | 94.0
C-H: [CH2]NC(=O)C(CCl)[N+](=O)[O-] + hydrogen atom, [H] | 94.3
C-H: CNC(=O)C([CH]Cl)[N+](=O)[O-] + hydrogen atom, [H] | 98.1
C-N: methyl radical, [CH3] + [NH]C(=O)C(CCl)[N+](=O)[O-] | 99.0
C-N: C[NH] + O=[C]C(CCl)[N+](=O)[O-] | 101.7
N-H: C[N]C(=O)C(CCl)[N+](=O)[O-] + hydrogen atom, [H] | 109.6